**Isomers, computed (isolated molecules, 298.15 K)**

**C7H12FN3O4 (±0.7 kcal/mol)**

isomer: enthalpy above the lowest of these (kcal/mol)
CC(=O)N[C@H]1C[C@@H]([N+](=O)[O-])[C@H](NO)[C@H]1F: 52.5
COc1c([C@H](O)F)c(NO)nn1CCO: 32.2
COC(=O)O/N=C/[C@H]1NCC[C@@](O)(F)N1: 0.0

**C9H11F3O4 (±0.3 kcal/mol)**

C=C[C@H](OC/C=C/OC(C)=O)OC(F)(F)F: 0.9
C=C[C@H](OC/C=C\OC(C)=O)OC(F)(F)F: 0.0

**C8H13F2P (±0.2 kcal/mol)**

CP(C)/C(=C/C(F)F)C1CC1: 0.0
CP(C)/C(=C\C(F)F)C1CC1: 0.0

**C5H9NS2 (±0.18 kcal/mol)**

CS/C=C\C=N/SC: 2.9
CS/C=C/C=N\SC: 2.4
CS/C=C\C=N\SC: 2.2
CS/C=C/C=N/SC: 0.0

**C5H10N2S2 (±0.4 kcal/mol)**

CSNC(=S)NC1CC1: 16.1
S=C(NS)NC1CCC1: 13.2
C=CCNC(=S)NSC: 9.8
S[C@]12CCN[C@H]1NCS2: 0.0

**C6H9FNOP (±0.5 kcal/mol)**

CP(C)c1cc(CF)on1: 18.9
CC[P@](C)c1ncc(F)o1: 0.0

**C15H21BrN4O2S2 (±0.3 kcal/mol)**

C[C@](CBr)(c1ncsn1)[C@H](C(N)=O)C(=O)N[C@@]12CCC[C@H]1SCC2: 7.1
C[C@](CBr)(c1ncsn1)[C@H](C(N)=O)C(=O)N[C@]12CCC[C@@H]1SCC2: 7.0
C[C@](CBr)(c1ncsn1)[C@H](C(N)=O)C(=O)N[C@]12CCC[C@H]1SCC2: 1.5
C[C@](CBr)(c1ncsn1)[C@H](C(N)=O)C(=O)N[C@@]12CCC[C@@H]1SCC2: 0.0

**C13H14O3 (±0.3 kcal/mol)**

C=C(C)COC(=O)/C=C\Oc1ccccc1: 2.9
C=C(C)COC(=O)/C=C/Oc1ccccc1: 0.0